Computed tautomers (gas phase, 298.15 K, ±1.7 kJ/mol)

tautomer A,tautomer B,ΔH (A to B) (kJ/mol),ΔG (A to B) (kJ/mol),B at equilibrium (%)
CSCC=CCC(N)=O,CSCC=CCC(=N)O,52.0,51.1,<1
CSCC=CCC(N)=O,CSCC=CC=C(N)O,76.9,75.9,<1